Calculated positions (bohr), relaxed molecules. Atoms in the order of the SMILES, hydrogens last

{"atoms": ["O", "C", "O", "C", "C", "C", "C", "O", "C", "F", "H", "H", "H", "H", "H", "H", "H", "H", "H"],
 "positions": [[0.796, 6.036, -2.04], [-0.405, 4.679, -3.407], [-0.939, 5.278, -5.826], [-1.555, 2.175, -2.685], [-0.509, 1.178, -0.26], [0.356, -1.168, 0.016], [1.332, -2.196, 2.456], [3.642, -3.453, 1.954], [-0.553, -4.039, 3.567], [0.506, -5.121, 5.72], [-0.188, 6.913, -6.126], [-3.59, 2.508, -2.531], [-1.292, 0.845, -4.232], [-0.454, 2.481, 1.318], [0.372, -2.472, -1.565], [1.622, -0.655, 3.803], [4.109, -4.343, 3.467], [-2.289, -3.086, 4.122], [-0.957, -5.561, 2.242]]}

Bonds of each atom but hydrogen, with their lengths:
O1: C2 2.270
C2: O1 2.270, O3 2.549, C4 2.848
O3: C2 2.549, H11 1.824
C4: C2 2.848, C5 2.823, H12 2.068, H13 2.057
C5: C4 2.823, C6 2.516, H14 2.047
C6: C5 2.516, C7 2.822, H15 2.049
C7: C6 2.822, O8 2.677, C9 2.861, H16 2.067
O8: C7 2.677, H17 1.816
C9: C7 2.861, F10 2.632, H18 2.057, H19 2.058
F10: C9 2.632

Double bonds: O1=C2, C5=C6

C7 [C@H]: H16, O8, C9 anticlockwise seen from C6
C5=C6 E: C4 and C7 on opposite sides

SMILES: O=C(O)C/C=C/[C@H](O)CF


{"atoms": ["C", "C", "C", "N", "C", "C", "N", "O", "C", "F", "F", "F", "H", "H", "H", "H", "H", "H", "H", "H", "H"],
 "positions": [[2.399, -3.975, -3.356], [0.361, -3.164, -2.13], [0.373, -1.229, -0.062], [-1.055, 0.912, -0.791], [-1.398, 2.822, 1.077], [-3.443, 4.305, 1.005], [-5.274, 4.185, -0.878], [2.989, -0.496, 0.509], [3.947, -1.399, 2.657], [3.834, -3.923, 2.806], [2.744, -0.518, 4.709], [6.345, -0.711, 2.817], [2.226, -5.354, -4.85], [4.264, -3.293, -2.891], [-1.5, -3.858, -2.611], [-0.439, -1.994, 1.671], [-0.445, 1.599, -2.469], [0.04, 3.079, 2.503], [-3.666, 5.794, 2.381], [-7.011, 4.71, -0.317], [-5.29, 2.503, -1.776]]}

Bonds of each atom but hydrogen, with their lengths:
C1: C2 2.513, H13 2.040, H14 2.040
C2: C1 2.513, C3 2.832, H15 2.044
C3: C2 2.832, N4 2.675, O8 2.776, H16 2.061
N4: C3 2.675, C5 2.694, H17 1.913
C5: N4 2.694, C6 2.527, H18 2.041
C6: C5 2.527, N7 2.629, H19 2.040
N7: C6 2.629, H20 1.899, H21 1.907
O8: C3 2.776, C9 2.519
C9: O8 2.519, F10 2.531, F11 2.537, F12 2.500
F10: C9 2.531
F11: C9 2.537
F12: C9 2.500

Double bonds: C1=C2, C5=C6

C3 [C@H]: H16, N4, O8 anticlockwise seen from C2
C5=C6 Z: N4 and N7 on the same side

SMILES: C=C[C@H](N/C=C\N)OC(F)(F)F